Computed acidities (gas phase, 298.15 K, ±0.5 kcal/mol)

O=C1OC(S)CC1F

| ion formed | atom | deprotonation enthalpy (kcal/mol) |
| --- | --- | --- |
| O=C1OC([S-])CC1F | S | 331.3 |
| O=C1OC(S)C[C-]1F | C | 361.5 |

CC(=O)OC=CS

| ion formed | atom | deprotonation enthalpy (kcal/mol) |
| --- | --- | --- |
| CC(=O)OC=C[S-] | S | 340.9 |
| [CH2-]C(=O)OC=CS | C | 358.5 |

CC(C)CC(=O)NCN

| ion formed | atom | deprotonation enthalpy (kcal/mol) |
| --- | --- | --- |
| CC(C)CC(=O)[N-]CN | N | 355.8 |
| CC(C)[CH-]C(=O)NCN | C | 371.5 |
| CC(C)CC(=O)NC[NH-] | N | 382.8 |

COC1=NNCC1

| ion formed | atom | deprotonation enthalpy (kcal/mol) |
| --- | --- | --- |
| COC1=N[N-]CC1 | N | 380.7 |

C#CC(N)C(=O)OCC

| ion formed | atom | deprotonation enthalpy (kcal/mol) |
| --- | --- | --- |
| C#C[C-](N)C(=O)OCC | C | 353.5 |
| [C-]#CC(N)C(=O)OCC | C | 370.4 |
| C#CC([NH-])C(=O)OCC | N | 380.9 |

C#CCC=NCC(N)=O

| ion formed | atom | deprotonation enthalpy (kcal/mol) |
| --- | --- | --- |
| C#CCC=N[CH-]C(N)=O | C | 354.6 |
| C#CCC=NCC([NH-])=O | N | 358.3 |
| [C-]#CCC=NCC(N)=O | C | 365.4 |

ONc1ccccc1

| ion formed | atom | deprotonation enthalpy (kcal/mol) |
| --- | --- | --- |
| O[N-]c1ccccc1 | N | 357.2 |
| [O-]Nc1ccccc1 | O | 360.5 |

N#CCCC(N)(O)F

| ion formed | atom | deprotonation enthalpy (kcal/mol) |
| --- | --- | --- |
| N#CCCC(N)([O-])F | O | 340.8 |
| N#C[CH-]CC(N)(O)F | C | 363.9 |

C=CCC(=NO)[N+](=O)[O-]

| ion formed | atom | deprotonation enthalpy (kcal/mol) |
| --- | --- | --- |
| C=CCC(=N[O-])[N+](=O)[O-] | O | 332.6 |